## Conformers (computed, isolated molecules, atoms numbered as in the SMILES, hydrogens last, ±0.4 kJ/mol)

### O=CN(CCc1ccccc1)Cc1cccs1

conformer: shape, relative energy (kJ/mol)
1: O1-C2-N3-C4 0°; C2-N3-C4-C5 80°; N3-C4-C5-C6 56°; C4-C5-C6-C7 -100°; C2-N3-C12-C13 120°, 0.00
2: O1-C2-N3-C4 179°; C2-N3-C4-C5 94°; N3-C4-C5-C6 61°; C4-C5-C6-C7 76°; C2-N3-C12-C13 118°, 1.19
3: O1-C2-N3-C4 -1°; C2-N3-C4-C5 -80°; N3-C4-C5-C6 -178°; C4-C5-C6-C7 95°; C2-N3-C12-C13 118°, 2.12
4: O1-C2-N3-C4 -180°; C2-N3-C4-C5 102°; N3-C4-C5-C6 -64°; C4-C5-C6-C7 86°; C2-N3-C12-C13 113°, 2.26
5: O1-C2-N3-C4 177°; C2-N3-C4-C5 107°; N3-C4-C5-C6 -61°; C4-C5-C6-C7 91°; C2-N3-C12-C13 100°, 3.34

### O=CN(CCc1ccccc1)Cc1ccncc1

1: O1-C2-N3-C4 0°; C2-N3-C4-C5 82°; N3-C4-C5-C6 59°; C4-C5-C6-C7 74°; C2-N3-C12-C13 122°, 0.00
2: O1-C2-N3-C4 1°; C2-N3-C4-C5 79°; N3-C4-C5-C6 56°; C4-C5-C6-C7 78°; C2-N3-C12-C13 119°, 0.03
3: O1-C2-N3-C4 0°; C2-N3-C4-C5 -82°; N3-C4-C5-C6 -59°; C4-C5-C6-C7 -72°; C2-N3-C12-C13 -125°, 0.08
4: O1-C2-N3-C4 179°; C2-N3-C4-C5 -105°; N3-C4-C5-C6 60°; C4-C5-C6-C7 64°; C2-N3-C12-C13 90°, 0.34

### O=CN(CCl)CCCl

1: O1-C2-N3-C4 175°; C2-N3-C4-Cl5 -96°; C2-N3-C6-C7 -82°; N3-C6-C7-Cl8 -62°, 0.00
2: O1-C2-N3-C4 175°; C2-N3-C4-Cl5 -96°; C2-N3-C6-C7 77°; N3-C6-C7-Cl8 -180°, 5.50
3: O1-C2-N3-C4 -172°; C2-N3-C4-Cl5 100°; C2-N3-C6-C7 151°; N3-C6-C7-Cl8 -58°, 6.95
4: O1-C2-N3-C4 -175°; C2-N3-C4-Cl5 95°; C2-N3-C6-C7 87°; N3-C6-C7-Cl8 177°, 6.99
5: O1-C2-N3-C4 1°; C2-N3-C4-Cl5 92°; C2-N3-C6-C7 -92°; N3-C6-C7-Cl8 178°, 9.79

### O=CN(CCl)Cc1ccc(C(F)(F)F)cc1

1: O1-C2-N3-C4 -177°; C2-N3-C4-Cl5 100°; C2-N3-C6-C7 120°; N3-C6-C7-C8 -65°; C9-C10-C11-F12 65°, 0.00
2: O1-C2-N3-C4 -179°; C2-N3-C4-Cl5 102°; C2-N3-C6-C7 115°; N3-C6-C7-C8 -68°; C9-C10-C11-F12 -156°, 0.08
3: O1-C2-N3-C4 179°; C2-N3-C4-Cl5 103°; C2-N3-C6-C7 108°; N3-C6-C7-C8 109°; C9-C10-C11-F12 -57°, 0.47
4: O1-C2-N3-C4 6°; C2-N3-C4-Cl5 99°; C2-N3-C6-C7 132°; N3-C6-C7-C8 118°; C9-C10-C11-F12 -93°, 3.59
5: O1-C2-N3-C4 -173°; C2-N3-C4-Cl5 91°; C2-N3-C6-C7 -93°; N3-C6-C7-C8 68°; C9-C10-C11-F12 73°, 5.59

### O=CN(CCl)Cc1ccc([N+](=O)[O-])cc1

1: O1-C2-N3-C4 -180°; C2-N3-C4-Cl5 103°; C2-N3-C6-C7 109°; N3-C6-C7-C8 110°; C9-C10-N11-O12 180°, 0.00
2: O1-C2-N3-C4 6°; C2-N3-C4-Cl5 98°; C2-N3-C6-C7 132°; N3-C6-C7-C8 123°; C9-C10-N11-O12 -179°, 4.05
3: O1-C2-N3-C4 173°; C2-N3-C4-Cl5 -91°; C2-N3-C6-C7 92°; N3-C6-C7-C8 111°; C9-C10-N11-O12 -2°, 4.48

### O=CN(CF)C[C@@H]1CO1

1: O1-C2-N3-C4 -178°; C2-N3-C4-F5 97°; C2-N3-C6-C7 100°; N3-C6-C7-C8 144°, 0.00
2: O1-C2-N3-C4 174°; C2-N3-C4-F5 -96°; C2-N3-C6-C7 84°; N3-C6-C7-C8 -94°, 3.76
3: O1-C2-N3-C4 -176°; C2-N3-C4-F5 96°; C2-N3-C6-C7 88°; N3-C6-C7-C8 -95°, 6.45
4: O1-C2-N3-C4 -176°; C2-N3-C4-F5 79°; C2-N3-C6-C7 -105°; N3-C6-C7-C8 16°, 9.02